Computed effects of one substituent (gas phase, 298.15 K, from a machine-learned potential, ±0.6 kcal/mol)

Bond dissociation enthalpy:

substituent: molecule | product | bond dissociation enthalpy (kcal/mol)
bromo: O=C(CF)Nc1cccc(Br)c1 | [NH]C(=O)CF + Brc1c[c]ccc1 | 114.2
chloro: O=C(CF)Nc1cccc(Cl)c1 | [NH]C(=O)CF + Clc1c[c]ccc1 | 114.2
H: O=C(CF)Nc1ccccc1 | [NH]C(=O)CF + [c]1ccccc1 | 114.3
cyclopropyl: O=C(CF)Nc1cccc(C2CC2)c1 | [NH]C(=O)CF + [c]1cccc(C2CC2)c1 | 114.4
ethynyl: C#Cc1cccc(NC(=O)CF)c1 | C#Cc1c[c]ccc1 + [NH]C(=O)CF | 114.4
methyl: Cc1cccc(NC(=O)CF)c1 | Cc1c[c]ccc1 + [NH]C(=O)CF | 114.4
ethyl: CCc1cccc(NC(=O)CF)c1 | CCc1c[c]ccc1 + [NH]C(=O)CF | 114.5
fluoro: O=C(CF)Nc1cccc(F)c1 | [NH]C(=O)CF + Fc1c[c]ccc1 | 114.5
hydroxymethyl: O=C(CF)Nc1cccc(CO)c1 | [NH]C(=O)CF + OCc1c[c]ccc1 | 114.5
benzyl: O=C(CF)Nc1cccc(Cc2ccccc2)c1 | [NH]C(=O)CF + [c]1cccc(Cc2ccccc2)c1 | 114.5
cyano: N#Cc1cccc(NC(=O)CF)c1 | N#Cc1c[c]ccc1 + [NH]C(=O)CF | 114.6
phenyl: O=C(CF)Nc1cccc(-c2ccccc2)c1 | [NH]C(=O)CF + [c]1cccc(-c2ccccc2)c1 | 114.6
acetoxy: CC(=O)Oc1cccc(NC(=O)CF)c1 | CC(=O)Oc1c[c]ccc1 + [NH]C(=O)CF | 114.6
mercapto: O=C(CF)Nc1cccc(S)c1 | [NH]C(=O)CF + Sc1c[c]ccc1 | 114.6
trifluoromethyl: O=C(CF)Nc1cccc(C(F)(F)F)c1 | [NH]C(=O)CF + FC(F)(F)c1c[c]ccc1 | 114.6
vinyl: C=Cc1cccc(NC(=O)CF)c1 | C=Cc1c[c]ccc1 + [NH]C(=O)CF | 114.6
isopropyl: CC(C)c1cccc(NC(=O)CF)c1 | CC(C)c1c[c]ccc1 + [NH]C(=O)CF | 114.7
tert-butyl: CC(C)(C)c1cccc(NC(=O)CF)c1 | CC(C)(C)c1c[c]ccc1 + [NH]C(=O)CF | 114.7
methylsulfonyl: CS(=O)(=O)c1cccc(NC(=O)CF)c1 | CS(=O)(=O)c1c[c]ccc1 + [NH]C(=O)CF | 114.7
formyl: O=Cc1cccc(NC(=O)CF)c1 | O=Cc1c[c]ccc1 + [NH]C(=O)CF | 114.7
nitro: O=C(CF)Nc1cccc([N+](=O)[O-])c1 | [NH]C(=O)CF + O=[N+]([O-])c1c[c]ccc1 | 114.7
carboxy: O=C(CF)Nc1cccc(C(=O)O)c1 | [NH]C(=O)CF + O=C(O)c1c[c]ccc1 | 114.8
aminomethyl: NCc1cccc(NC(=O)CF)c1 | NCc1c[c]ccc1 + [NH]C(=O)CF | 114.8
methoxycarbonyl: COC(=O)c1cccc(NC(=O)CF)c1 | COC(=O)c1c[c]ccc1 + [NH]C(=O)CF | 114.8
acetyl: CC(=O)c1cccc(NC(=O)CF)c1 | CC(=O)c1c[c]ccc1 + [NH]C(=O)CF | 114.8
amino: Nc1cccc(NC(=O)CF)c1 | Nc1c[c]ccc1 + [NH]C(=O)CF | 114.9
methylthio: CSc1cccc(NC(=O)CF)c1 | CSc1c[c]ccc1 + [NH]C(=O)CF | 115.0
methoxy: COc1cccc(NC(=O)CF)c1 | COc1c[c]ccc1 + [NH]C(=O)CF | 115.0
dimethylamino: CN(C)c1cccc(NC(=O)CF)c1 | CN(C)c1c[c]ccc1 + [NH]C(=O)CF | 115.0
hydroxy: O=C(CF)Nc1cccc(O)c1 | [NH]C(=O)CF + Oc1c[c]ccc1 | 115.2
carbamoyl: NC(=O)c1cccc(NC(=O)CF)c1 | NC(=O)c1c[c]ccc1 + [NH]C(=O)CF | 115.2
acetamido: CC(=O)Nc1cccc(NC(=O)CF)c1 | CC(=O)Nc1c[c]ccc1 + [NH]C(=O)CF | 115.2

Oxime formation with NO:

substituent: molecule | product | reaction enthalpy (kcal/mol)
H: C=C(C)C(C)C=O | C=C(C)C(C)C=NO + O | -12.6
amino: C=C(C)C(C=O)CN | C=C(C)C(C=NO)CN + O | -12.6
difluoromethyl: C=C(C)C(C=O)CC(F)F | C=C(C)C(C=NO)CC(F)F + O | -12.6
vinyl: C=CCC(C=O)C(=C)C | C=CCC(C=NO)C(=C)C + O | -12.5
4-cyanophenyl: C=C(C)C(C=O)Cc1ccc(C#N)cc1 | C=C(C)C(C=NO)Cc1ccc(C#N)cc1 + O | -11.9
chloro: C=C(C)C(C=O)CCl | C=C(C)C(C=NO)CCl + O | -11.9

Proton affinity:

substituent: molecule | product | proton affinity (kcal/mol)
cyano: CC(C)(C)c1cccc(C#N)n1 | CC(C)(C)c1cccc(C#N)[nH+]1 | 216.7
nitro: CC(C)(C)c1cccc([N+](=O)[O-])n1 | CC(C)(C)c1cccc([N+](=O)[O-])[nH+]1 | 216.8
fluoro: CC(C)(C)c1cccc(F)n1 | CC(C)(C)c1cccc(F)[nH+]1 | 218.6
trifluoromethyl: CC(C)(C)c1cccc(C(F)(F)F)n1 | CC(C)(C)c1cccc(C(F)(F)F)[nH+]1 | 220.3
methylsulfonyl: CC(C)(C)c1cccc(S(C)(=O)=O)n1 | CC(C)(C)c1cccc(S(C)(=O)=O)[nH+]1 | 222.3
chloro: CC(C)(C)c1cccc(Cl)n1 | CC(C)(C)c1cccc(Cl)[nH+]1 | 222.6
bromo: CC(C)(C)c1cccc(Br)n1 | CC(C)(C)c1cccc(Br)[nH+]1 | 223.3
hydroxy: CC(C)(C)c1cccc(O)n1 | CC(C)(C)c1cccc(O)[nH+]1 | 224.7
formyl: CC(C)(C)c1cccc(C=O)n1 | CC(C)(C)c1cccc(C=O)[nH+]1 | 225.7
carboxy: CC(C)(C)c1cccc(C(=O)O)n1 | CC(C)(C)c1cccc(C(=O)O)[nH+]1 | 225.9
mercapto: CC(C)(C)c1cccc(S)n1 | CC(C)(C)c1cccc(S)[nH+]1 | 226.2
carbamoyl: CC(C)(C)c1cccc(C(N)=O)n1 | CC(C)(C)c1cccc(C(N)=O)[nH+]1 | 227.4
methoxy: COc1cccc(C(C)(C)C)n1 | COc1cccc(C(C)(C)C)[nH+]1 | 229.0
ethynyl: C#Cc1cccc(C(C)(C)C)n1 | C#Cc1cccc(C(C)(C)C)[nH+]1 | 229.4
H: CC(C)(C)c1ccccn1 | CC(C)(C)c1cccc[nH+]1 | 229.4
acetyl: CC(=O)c1cccc(C(C)(C)C)n1 | CC(=O)c1cccc(C(C)(C)C)[nH+]1 | 229.5
methylthio: CSc1cccc(C(C)(C)C)n1 | CSc1cccc(C(C)(C)C)[nH+]1 | 229.6
acetoxy: CC(=O)Oc1cccc(C(C)(C)C)n1 | CC(=O)Oc1cccc(C(C)(C)C)[nH+]1 | 230.6
vinyl: C=Cc1cccc(C(C)(C)C)n1 | C=Cc1cccc(C(C)(C)C)[nH+]1 | 231.4
amino: CC(C)(C)c1cccc(N)n1 | CC(C)(C)c1cccc(N)[nH+]1 | 232.0
methoxycarbonyl: COC(=O)c1cccc(C(C)(C)C)n1 | COC(=O)c1cccc(C(C)(C)C)[nH+]1 | 232.4
hydroxymethyl: CC(C)(C)c1cccc(CO)n1 | CC(C)(C)c1cccc(CO)[nH+]1 | 233.4
ethyl: CCc1cccc(C(C)(C)C)n1 | CCc1cccc(C(C)(C)C)[nH+]1 | 233.4
isopropyl: CC(C)c1cccc(C(C)(C)C)n1 | CC(C)c1cccc(C(C)(C)C)[nH+]1 | 234.0
phenyl: CC(C)(C)c1cccc(-c2ccccc2)n1 | CC(C)(C)c1cccc(-c2ccccc2)[nH+]1 | 234.3
tert-butyl: CC(C)(C)c1cccc(C(C)(C)C)n1 | CC(C)(C)c1cccc(C(C)(C)C)[nH+]1 | 234.9
acetamido: CC(=O)Nc1cccc(C(C)(C)C)n1 | CC(=O)Nc1cccc(C(C)(C)C)[nH+]1 | 235.2
cyclopropyl: CC(C)(C)c1cccc(C2CC2)n1 | CC(C)(C)c1cccc(C2CC2)[nH+]1 | 235.7
benzyl: CC(C)(C)c1cccc(Cc2ccccc2)n1 | CC(C)(C)c1cccc(Cc2ccccc2)[nH+]1 | 237.9
dimethylamino: CN(C)c1cccc(C(C)(C)C)n1 | CN(C)c1cccc(C(C)(C)C)[nH+]1 | 238.4
aminomethyl: CC(C)(C)c1cccc(CN)n1 | CC(C)(C)c1cccc(CN)[nH+]1 | 239.3